Bond lengths and angles (calculated, isolated molecules, atoms numbered as in the SMILES, hydrogens last)

C=C[C@@H](C=O)C[C@@H](C)C=C

bond,length (Å)
C1=C2,1.332
C2-C3,1.504
C3-C4,1.516
C4=O5,1.207
C3-C6,1.524
C6-C7,1.532
C7-C8,1.527
C7-C9,1.499
C9=C10,1.332

angle,value (degrees)
C1-C2-C3,124.4
C2-C3-C4,106.7
C2-C3-C6,112.2
C4-C3-C6,112.4
C3-C4-O5,124.7
C3-C6-C7,114.1
C6-C7-C8,109.6
C6-C7-C9,111.0
C8-C7-C9,110.3
C7-C9-C10,124.9

Cc1ccc(CC(=O)O)s1

bond,length (Å)
C1-C2,1.494
C2:C3,1.365
C3:C4,1.424
C4:C5,1.364
C5-C6,1.490
C6-C7,1.511
C7=O8,1.199
C7-O9,1.351
C5:S10,1.722
S10:C2,1.723

angle,value (degrees)
C1-C2-C3,128.2
C1-C2-S10,121.4
C3-C2-S10,110.5
C2-C3-C4,113.2
C3-C4-C5,113.0
C4-C5-C6,127.7
C4-C5-S10,110.7
C6-C5-S10,121.6
C5-C6-C7,114.1
C6-C7-O8,126.7
C6-C7-O9,110.4
O8-C7-O9,122.9
C5-S10-C2,92.7

CC(=O)[C@@H]1COOO1

bond,length (Å)
C1-C2,1.497
C2=O3,1.210
C2-C4,1.526
C4-C5,1.548
C5-O6,1.422
O6-O7,1.435
O7-O8,1.445
O8-C4,1.415

angle,value (degrees)
C1-C2-O3,123.9
C1-C2-C4,118.0
O3-C2-C4,118.1
C2-C4-C5,111.5
C2-C4-O8,113.7
C5-C4-O8,103.9
C4-C5-O6,103.4
C5-O6-O7,101.9
O6-O7-O8,100.8
O7-O8-C4,100.6

CP(C)C(=O)[C@@H]1CO1

bond,length (Å)
C1-P2,1.828
P2-C3,1.841
P2-C4,1.864
C4=O5,1.213
C4-C6,1.497
C6-C7,1.469
C7-O8,1.423
O8-C6,1.428

angle,value (degrees)
C1-P2-C3,100.6
C1-P2-C4,97.1
C3-P2-C4,98.6
P2-C4-O5,123.4
P2-C4-C6,116.9
O5-C4-C6,119.6
C4-C6-C7,118.8
C4-C6-O8,116.4
C7-C6-O8,58.8
C6-C7-O8,59.1
C7-O8-C6,62.0

C=C[C@@H](O/C=C/c1ccncc1)C1CC1

bond,length (Å)
C1=C2,1.330
C2-C3,1.499
C3-O4,1.434
O4-C5,1.348
C5=C6,1.341
C6-C7,1.463
C7:C8,1.398
C8:C9,1.386
C9:N10,1.337
N10:C11,1.335
C11:C12,1.388
C3-C13,1.500
C13-C14,1.500
C14-C15,1.504
C12:C7,1.396
C15-C13,1.499

angle,value (degrees)
C1-C2-C3,123.9
C2-C3-O4,110.7
C2-C3-C13,111.5
O4-C3-C13,106.1
C3-O4-C5,118.1
O4-C5-C6,128.3
C5-C6-C7,122.7
C6-C7-C8,124.0
C6-C7-C12,119.7
C8-C7-C12,116.3
C7-C8-C9,119.5
C8-C9-N10,124.3
C9-N10-C11,116.1
N10-C11-C12,124.0

C=C[C@@H](O/C=C\c1ccncc1)C1CC1

bond,length (Å)
C1=C2,1.331
C2-C3,1.497
C3-O4,1.437
O4-C5,1.352
C5=C6,1.341
C6-C7,1.459
C7:C8,1.399
C8:C9,1.386
C9:N10,1.336
N10:C11,1.336
C11:C12,1.388
C3-C13,1.507
C13-C14,1.501
C14-C15,1.506
C12:C7,1.400
C15-C13,1.499

angle,value (degrees)
C1-C2-C3,123.5
C2-C3-O4,110.4
C2-C3-C13,111.4
O4-C3-C13,107.1
C3-O4-C5,115.0
O4-C5-C6,123.6
C5-C6-C7,128.7
C6-C7-C8,118.8
C6-C7-C12,124.8
C8-C7-C12,116.3
C7-C8-C9,119.9
C8-C9-N10,123.9
C9-N10-C11,116.1
N10-C11-C12,124.6